Calculated interaction energies of CC#N and O=c1cc[nH]c(=O)[nH]1, N···H (isolated molecules, molecules kept rigid in the shapes that they have in contact, zero with the same shapes far apart, machine-learned potential, ±0.004 eV):

distance (Å),energy (eV)
1.62,-0.192
1.82,-0.390
2.02,-0.434
2.22,-0.410
2.42,-0.364
2.72,-0.288
3.02,-0.224
3.52,-0.149
4.02,-0.103
5.02,-0.055
6.02,-0.033
8.02,-0.015